One bond to hydrogen stretched or pressed, calculated positions (Å) and forces (eV/Å, ±0.009). Atoms in the order of the SMILES, hydrogens last

molecule                      bond     relaxed length (Å)  length (Å)  force on H, away from its neighbour (eV/Å)  energy above the relaxed shape (eV)
O/C(=C/c1ccc(F)cc1)CS         S12–H21  1.339               1.607       -3.543                                      0.601
N#Cc1ccc([SiH2]OCCN)cc1       C9–H18   1.092               1.201       -2.553                                      0.154
CS(=O)(=O)C/C=C\[C@H]1CO1     C6–H16   1.081               1.406       -4.746                                      1.037
C=C[C@H](C)N/C=C/c1ccc(N)cc1  C4–H20   1.092               0.961       6.295                                       0.362
C=C/C=C(/C(=O)C#CC)C(C)(C)C   C12–H24  1.090               0.960       6.305                                       0.359
C=C[C@H](O/C=C/C(F)F)OC(C)=O  C1–H15   1.080               1.403       -4.831                                      1.053
Cc1ccc(C=C=O)cc1              C9–H17   1.083               1.299       -4.108                                      0.545

## O/C(=C/c1ccc(F)cc1)CS

O1: at (0.208, 2.913, -1.730); force (-0.011, -0.019, 0.056)
C2: at (0.324, 1.694, -1.132); force (0.025, 0.003, -0.014)
C3: at (-0.589, 1.332, -0.220); force (-0.011, 0.029, -0.017)
C4: at (-0.573, 0.108, 0.591); force (0.024, -0.005, 0.016)
C5: at (-1.765, -0.600, 0.784); force (-0.030, 0.003, -0.004)
C6: at (-1.805, -1.760, 1.545); force (0.015, -0.022, 0.013)
C7: at (-0.631, -2.209, 2.124); force (-0.015, -0.009, 0.012)
F8: at (-0.659, -3.332, 2.862); force (0.005, 0.015, -0.012)
C9: at (0.564, -1.531, 1.981); force (-0.008, -0.012, -0.003)
C10: at (0.582, -0.368, 1.220); force (-0.014, 0.001, 0.004)
C11: at (1.494, 0.866, -1.568); force (-0.116, -0.037, -0.035)
S12: at (1.687, 0.846, -3.380); force (-3.057, -1.510, -0.672)
H13: at (0.674, 2.869, -2.575); force (0.001, -0.010, -0.040)
H14: at (-1.422, 2.011, -0.079); force (0.005, -0.005, -0.003)
H15: at (-2.674, -0.238, 0.324); force (0.002, 0.007, -0.006)
H16: at (-2.721, -2.313, 1.690); force (0.013, 0.007, -0.001)
H17: at (1.452, -1.901, 2.472); force (0.004, 0.002, 0.001)
H18: at (1.502, 0.194, 1.140); force (0.007, 0.000, -0.001)
H19: at (2.430, 1.296, -1.209); force (0.042, 0.023, -0.022)
H20: at (1.415, -0.150, -1.196); force (0.007, -0.001, 0.004)
H21: at (0.272, 0.154, -3.699); force (3.108, 1.539, 0.727)

## N#Cc1ccc([SiH2]OCCN)cc1

N1: at (-0.247, 5.666, 0.643); force (0.011, -0.036, 0.000)
C2: at (0.034, 4.543, 0.632); force (-0.016, 0.049, 0.001)
C3: at (0.382, 3.151, 0.618); force (-0.002, -0.009, -0.005)
C4: at (-0.095, 2.326, -0.402); force (0.015, -0.019, 0.000)
C5: at (0.248, 0.980, -0.412); force (-0.018, 0.019, 0.005)
C6: at (1.061, 0.436, 0.591); force (0.000, 0.009, -0.013)
Si7: at (1.550, -1.365, 0.563); force (0.013, 0.016, 0.056)
O8: at (0.439, -2.253, -0.244); force (-0.161, -0.044, 0.036)
C9: at (-0.940, -2.276, 0.112); force (-0.189, -1.487, 1.688)
C10: at (-1.733, -2.704, -1.100); force (0.003, -0.080, 0.079)
N11: at (-1.492, -1.761, -2.190); force (0.012, 0.021, 0.036)
C12: at (1.518, 1.280, 1.610); force (-0.017, 0.010, -0.009)
C13: at (1.191, 2.629, 1.629); force (0.029, 0.000, 0.012)
H14: at (-0.727, 2.740, -1.174); force (-0.001, -0.001, 0.003)
H15: at (-0.146, 0.346, -1.197); force (0.000, -0.004, -0.002)
H16: at (2.814, -1.571, -0.160); force (0.007, -0.003, -0.011)
H17: at (1.700, -1.801, 1.970); force (-0.004, -0.004, -0.010)
H18: at (-1.108, -3.047, 1.018); force (0.323, 1.650, -1.922)
H19: at (-1.266, -1.282, 0.427); force (-0.001, -0.060, 0.080)
H20: at (-2.792, -2.681, -0.842); force (0.005, -0.005, -0.002)
H21: at (-1.467, -3.737, -1.348); force (-0.003, -0.001, -0.007)
H22: at (-2.089, -1.974, -2.976); force (-0.013, -0.001, -0.006)
H23: at (-0.538, -1.871, -2.509); force (0.013, -0.005, -0.008)
H24: at (2.135, 0.882, 2.406); force (0.005, -0.004, 0.008)
H25: at (1.550, 3.276, 2.416); force (-0.011, -0.010, -0.011)

## CS(=O)(=O)C/C=C\[C@H]1CO1

C1: at (1.242, 1.602, 0.436); force (-0.010, 0.007, -0.026)
S2: at (1.720, 0.924, -1.123); force (0.118, -0.037, 0.058)
O3: at (2.937, 0.187, -0.934); force (-0.039, 0.065, -0.025)
O4: at (1.658, 1.967, -2.104); force (-0.022, 0.004, -0.016)
C5: at (0.425, -0.243, -1.502); force (0.299, -0.215, -0.017)
C6: at (0.409, -1.400, -0.557); force (3.268, -2.393, -0.188)
C7: at (-0.568, -1.708, 0.299); force (0.289, -0.298, 0.055)
C8: at (-1.827, -0.963, 0.533); force (-0.014, 0.075, -0.045)
C9: at (-1.947, -0.008, 1.639); force (0.027, 0.004, 0.031)
O10: at (-1.843, 0.445, 0.288); force (-0.014, 0.007, -0.010)
H11: at (1.245, 0.810, 1.179); force (0.001, -0.011, 0.011)
H12: at (1.998, 2.348, 0.670); force (0.003, 0.001, -0.001)
H13: at (0.260, 2.055, 0.339); force (0.004, -0.002, 0.003)
H14: at (0.693, -0.566, -2.510); force (-0.013, 0.000, -0.003)
H15: at (-0.507, 0.311, -1.536); force (-0.050, -0.022, 0.059)
H16: at (1.546, -2.226, -0.600); force (-3.821, 2.811, 0.144)
H17: at (-0.460, -2.607, 0.895); force (-0.027, 0.028, -0.009)
H18: at (-2.738, -1.466, 0.224); force (0.018, -0.009, -0.008)
H19: at (-2.909, 0.158, 2.103); force (-0.001, -0.008, -0.004)
H20: at (-1.074, 0.189, 2.250); force (-0.016, -0.002, -0.010)

## C=C[C@H](C)N/C=C/c1ccc(N)cc1

C1: at (0.439, -2.493, -2.534); force (-0.015, -0.002, -0.016)
C2: at (1.155, -2.759, -1.444); force (0.019, 0.027, -0.001)
C3: at (2.249, -1.874, -0.908); force (-0.009, 0.131, -0.111)
C4: at (3.597, -2.573, -1.001); force (0.058, 4.956, -3.288)
N5: at (2.032, -1.479, 0.472); force (0.028, -0.023, 0.016)
C6: at (0.995, -0.640, 0.838); force (-0.008, -0.004, 0.010)
C7: at (0.204, 0.073, 0.018); force (0.010, -0.011, -0.024)
C8: at (-0.794, 1.040, 0.479); force (0.001, 0.022, 0.019)
C9: at (-0.738, 1.666, 1.730); force (0.010, -0.015, 0.003)
C10: at (-1.715, 2.563, 2.137); force (0.000, -0.006, -0.024)
C11: at (-2.779, 2.890, 1.296); force (0.009, -0.022, -0.020)
N12: at (-3.790, 3.760, 1.726); force (-0.026, 0.035, -0.005)
C13: at (-2.839, 2.288, 0.040); force (0.022, 0.015, 0.026)
C14: at (-1.862, 1.384, -0.355); force (-0.019, 0.009, 0.009)
H15: at (-0.325, -3.170, -2.891); force (0.011, 0.008, 0.007)
H16: at (0.601, -1.584, -3.100); force (0.002, -0.019, 0.009)
H17: at (0.972, -3.671, -0.884); force (-0.011, -0.021, 0.009)
H18: at (2.279, -0.958, -1.504); force (-0.026, -0.009, 0.014)
H19: at (4.387, -1.923, -0.632); force (0.008, 0.098, -0.062)
H20: at (3.592, -3.376, -0.474); force (-0.046, -5.262, 3.455)
H21: at (3.811, -2.851, -2.030); force (0.000, 0.101, -0.046)
H22: at (2.258, -2.190, 1.148); force (-0.014, 0.017, 0.008)
H23: at (0.881, -0.548, 1.911); force (-0.001, 0.001, 0.003)
H24: at (0.265, -0.076, -1.052); force (0.003, 0.001, 0.014)
H25: at (0.095, 1.470, 2.392); force (-0.005, -0.001, -0.005)
H26: at (-1.643, 3.030, 3.111); force (0.001, 0.008, 0.016)
H27: at (-3.485, 4.415, 2.428); force (-0.008, -0.009, -0.012)
H28: at (-4.257, 4.241, 0.973); force (0.020, -0.022, 0.024)
H29: at (-3.655, 2.527, -0.630); force (-0.014, 0.000, -0.009)
H30: at (-1.933, 0.926, -1.333); force (0.004, -0.006, -0.017)

## C=C/C=C(/C(=O)C#CC)C(C)(C)C

C1: at (2.375, 0.289, -2.560); force (-0.017, -0.009, -0.006)
C2: at (1.261, -0.237, -2.030); force (-0.021, -0.011, -0.006)
C3: at (0.810, 0.185, -0.715); force (-0.011, 0.020, 0.040)
C4: at (-0.252, -0.146, 0.061); force (0.007, -0.012, -0.044)
C5: at (-0.302, 0.573, 1.375); force (0.048, 0.018, -0.012)
O6: at (-1.191, 0.415, 2.193); force (-0.039, -0.006, 0.028)
C7: at (0.767, 1.512, 1.702); force (0.030, 0.038, 0.016)
C8: at (1.595, 2.310, 2.075); force (-0.028, -0.030, -0.015)
C9: at (2.589, 3.274, 2.528); force (-0.022, 0.014, 0.024)
C10: at (-1.390, -1.125, -0.213); force (-0.008, -0.119, 0.088)
C11: at (-2.730, -0.373, -0.212); force (0.000, -0.004, 0.010)
C12: at (-1.283, -1.833, -1.563); force (0.218, -3.884, 4.531)
C13: at (-1.400, -2.222, 0.863); force (-0.013, 0.017, 0.017)
H14: at (2.728, -0.012, -3.536); force (0.005, 0.002, -0.004)
H15: at (2.952, 1.032, -2.026); force (0.009, 0.003, 0.007)
H16: at (0.718, -0.974, -2.595); force (-0.010, 0.001, -0.007)
H17: at (1.477, 0.922, -0.279); force (-0.003, -0.008, -0.005)
H18: at (2.268, 4.286, 2.284); force (0.007, -0.011, 0.002)
H19: at (3.551, 3.095, 2.052); force (0.012, -0.003, -0.005)
H20: at (2.717, 3.210, 3.607); force (0.003, 0.000, -0.020)
H21: at (-3.534, -1.077, -0.433); force (-0.002, -0.004, 0.002)
H22: at (-2.735, 0.396, -0.986); force (-0.004, 0.015, -0.011)
H23: at (-2.932, 0.091, 0.748); force (0.002, 0.004, -0.010)
H24: at (-1.319, -1.216, -2.297); force (-0.194, 4.080, -4.803)
H25: at (-2.134, -2.508, -1.660); force (0.025, -0.052, 0.086)
H26: at (-0.378, -2.434, -1.638); force (-0.009, -0.070, 0.084)
H27: at (-2.209, -2.923, 0.649); force (0.013, 0.012, -0.001)
H28: at (-0.462, -2.778, 0.848); force (-0.001, 0.005, 0.000)
H29: at (-1.552, -1.814, 1.857); force (0.000, -0.004, 0.016)

## C=C[C@H](O/C=C/C(F)F)OC(C)=O

C1: at (1.669, 2.234, -2.135); force (1.895, 3.531, -1.271)
C2: at (0.896, 2.254, -1.053); force (0.159, 0.384, -0.052)
C3: at (0.220, 1.026, -0.555); force (0.001, -0.070, -0.010)
O4: at (-1.127, 1.336, -0.317); force (0.049, 0.012, -0.013)
C5: at (-1.968, 0.298, -0.105); force (-0.027, -0.014, -0.012)
C6: at (-1.691, -1.007, -0.104); force (-0.012, 0.028, 0.010)
C7: at (-2.790, -1.967, 0.139); force (0.003, 0.007, -0.027)
F8: at (-2.529, -2.727, 1.240); force (0.005, -0.005, 0.016)
F9: at (-2.905, -2.841, -0.900); force (-0.005, 0.003, 0.001)
O10: at (0.783, 0.644, 0.706); force (-0.023, 0.035, -0.037)
C11: at (1.579, -0.453, 0.716); force (0.004, -0.023, -0.016)
C12: at (2.030, -0.760, 2.108); force (0.001, 0.002, 0.028)
O13: at (1.850, -1.088, -0.270); force (-0.002, 0.006, 0.006)
H14: at (1.819, 1.322, -2.695); force (0.171, 0.152, -0.176)
H15: at (2.322, 3.390, -2.587); force (-2.241, -3.986, 1.558)
H16: at (0.739, 3.153, -0.471); force (-0.009, -0.031, 0.002)
H17: at (0.319, 0.197, -1.254); force (-0.005, -0.015, 0.002)
H18: at (-2.972, 0.662, 0.070); force (0.013, -0.004, 0.007)
H19: at (-0.710, -1.425, -0.271); force (0.019, -0.008, -0.007)
H20: at (-3.758, -1.488, 0.283); force (-0.002, -0.007, 0.006)
H21: at (1.165, -1.057, 2.699); force (0.007, 0.003, 0.000)
H22: at (2.458, 0.128, 2.567); force (-0.004, -0.009, -0.011)
H23: at (2.754, -1.566, 2.083); force (-0.002, 0.007, -0.004)

## Cc1ccc(C=C=O)cc1

C1: at (-0.456, 2.958, 0.019); force (-0.009, 0.018, 0.004)
C2: at (-0.253, 1.471, 0.066); force (-0.004, -0.055, 0.031)
C3: at (-0.301, 0.773, 1.271); force (-0.002, 0.005, 0.017)
C4: at (-0.083, -0.598, 1.319); force (-0.009, 0.067, -0.028)
C5: at (0.190, -1.319, 0.155); force (0.052, -0.221, -0.162)
C6: at (0.411, -2.765, 0.240); force (-0.009, 0.014, 0.047)
C7: at (0.659, -3.520, -0.812); force (0.012, -0.012, -0.090)
O8: at (0.876, -4.179, -1.744); force (-0.007, 0.014, 0.049)
C9: at (0.235, -0.624, -1.057); force (0.684, -1.745, -3.100)
C10: at (0.016, 0.745, -1.095); force (0.046, -0.079, -0.255)
H11: at (0.494, 3.484, 0.124); force (0.000, 0.000, -0.004)
H12: at (-0.900, 3.263, -0.928); force (0.003, -0.002, 0.008)
H13: at (-1.108, 3.291, 0.825); force (0.010, -0.011, -0.015)
H14: at (-0.516, 1.308, 2.187); force (0.004, -0.006, -0.005)
H15: at (-0.130, -1.117, 2.267); force (0.005, -0.004, -0.018)
H16: at (0.377, -3.277, 1.190); force (-0.001, 0.006, -0.002)
H17: at (0.480, -1.260, -2.163); force (-0.775, 2.001, 3.503)
H18: at (0.051, 1.260, -2.047); force (-0.001, 0.008, 0.017)